# Reaction enthalpies from bond strengths (calculated, gas phase, 298.15 K, bond dissociation enthalpies in kJ/mol, machine-learned potential, ±2 kJ/mol)

C=CC(OC(C)=N)C(C)(C)C + Br → CC(C)(C)Br + C=CCOC(C)=N; broken C-C in C=CC(OC(C)=N)C(C)(C)C 294, Br-H in Br 365; formed C-Br in CC(C)(C)Br 297, C-H in C=CCOC(C)=N 347; ΔH 659 - 644 = 15 kJ/mol